Proton affinities, calculated (isolated molecules, 298.15 K, ±0.5 kcal/mol)

CC(S)=CN:

ion formed,atom,proton affinity (kcal/mol)
CC(S)=C[NH3+],N,211.1
CC([SH2+])=CN,S,198.7

CC(OC(F)(F)F)C(=O)O:

ion formed,atom,proton affinity (kcal/mol)
CC(OC(F)(F)F)C(O)=[OH+],O,187.5
CC(OC(F)(F)F)C(=O)[OH2+],O,166.8